# Dissociation curves of [SiH3]/C=C/C[SiH3] and CSC, Si···S (computed, isolated molecules, molecules kept rigid in the shapes that they have in contact, zero with the same shapes far apart, from a machine-learned potential, ±0.4 kJ/mol)

{"distance_angstrom": 3.47, "interaction_energy_kj_per_mol": -12.5}
{"distance_angstrom": 3.67, "interaction_energy_kj_per_mol": -17.1}
{"distance_angstrom": 3.87, "interaction_energy_kj_per_mol": -18.1}
{"distance_angstrom": 4.07, "interaction_energy_kj_per_mol": -17.3}
{"distance_angstrom": 4.27, "interaction_energy_kj_per_mol": -15.8}
{"distance_angstrom": 4.57, "interaction_energy_kj_per_mol": -13.1}
{"distance_angstrom": 4.87, "interaction_energy_kj_per_mol": -10.5}
{"distance_angstrom": 5.37, "interaction_energy_kj_per_mol": -7.1}
{"distance_angstrom": 5.87, "interaction_energy_kj_per_mol": -4.7}
{"distance_angstrom": 6.87, "interaction_energy_kj_per_mol": -2.3}
{"distance_angstrom": 7.87, "interaction_energy_kj_per_mol": -1.1}
{"distance_angstrom": 9.87, "interaction_energy_kj_per_mol": -0.3}